## Conformers, calculated (gas phase, atoms numbered as in the SMILES, hydrogens last, from a machine-learned potential, ±0.1 kcal/mol)

### CC(=O)[C@H]1CC[C@H]2N[C@@H](N(C)C)C[C@H]2[C@@H]1Oc1ccnnc1

conformer: shape | relative energy (kcal/mol)
1: C1-C2-C4-C5 43°; N8-C9-N10-C11 -70°; C14-C15-O16-C17 161°; C15-O16-C17-C18 -5° | 0.00
2: C1-C2-C4-C5 92°; N8-C9-N10-C11 174°; C14-C15-O16-C17 138°; C15-O16-C17-C18 3° | 0.40
3: C1-C2-C4-C5 88°; N8-C9-N10-C11 174°; C14-C15-O16-C17 116°; C15-O16-C17-C18 24° | 0.41
4: C1-C2-C4-C5 87°; N8-C9-N10-C11 53°; C14-C15-O16-C17 122°; C15-O16-C17-C18 17° | 0.43
5: C1-C2-C4-C5 39°; N8-C9-N10-C11 -68°; C14-C15-O16-C17 159°; C15-O16-C17-C18 -3°; C2 on C4 axial; N8 on C7 equatorial; C13 on C14 axial; O16 on C15 axial | 2.46

### CC(C)OB(O)[C@H]1CCc2snnc2[C@H]1B(O)O/C=N/O

1: C1-C2-O4-B5 94°; C2-O4-B5-O6 5°; O4-B5-O6-H29 -177°; O4-B5-C7-C8 -116°; C14-C15-B16-O17 -26°; hydrogen bond O17-H···N13 1.94 Å | 0.00
2: C1-C2-O4-B5 -152°; C2-O4-B5-O6 0°; O4-B5-O6-H29 -3°; O4-B5-C7-C8 -43°; C14-C15-B16-O17 -137°; hydrogen bond O17-H···N20 1.91 Å | 1.77
3: C1-C2-O4-B5 -83°; C2-O4-B5-O6 5°; O4-B5-O6-H29 -3°; O4-B5-C7-C8 -36°; C14-C15-B16-O17 -146°; hydrogen bond O17-H···N20 1.91 Å | 6.31

### CC(C)OB(O)[C@H]1CCc2snnc2[C@@H]1B(O)O/C=N/O

1: C1-C2-O4-B5 -90°; C2-O4-B5-O6 7°; O4-B5-O6-H29 -174°; O4-B5-C7-C8 -79°; C14-C15-B16-O17 26°; hydrogen bond O17-H···N13 1.94 Å | 0.00
2: C1-C2-O4-B5 -154°; C2-O4-B5-O6 5°; O4-B5-O6-H29 -179°; O4-B5-C7-C8 -127°; C14-C15-B16-O17 -32° | 8.15
3: C1-C2-O4-B5 89°; C2-O4-B5-O6 -2°; O4-B5-O6-H29 179°; O4-B5-C7-C8 -139°; C14-C15-B16-O17 159° | 9.56

### C=C[C@H]1CCC[C@H]([C@@H](O)C2CCCC2)[C@H]1Cc1cccnc1

1: C1-C2-C3-C4 110°; C6-C7-C8-O9 153°; C7-C8-O9-H35 -54°; C7-C8-C10-C11 -180°; C7-C15-C16-C17 -170°; C2 on C3 axial; C8 on C7 equatorial; C16 on C15 equatorial | 0.00
2: C1-C2-C3-C4 1°; C6-C7-C8-O9 -64°; C7-C8-O9-H35 -178°; C7-C8-C10-C11 178°; C7-C15-C16-C17 -64° | 0.31
3: C1-C2-C3-C4 -118°; C6-C7-C8-O9 -65°; C7-C8-O9-H35 -64°; C7-C8-C10-C11 173°; C7-C15-C16-C17 179°; C2 on C3 axial; C8 on C7 equatorial; C16 on C15 equatorial | 0.68
4: C1-C2-C3-C4 98°; C6-C7-C8-O9 -71°; C7-C8-O9-H35 72°; C7-C8-C10-C11 173°; C7-C15-C16-C17 69°; C2 on C3 axial; C8 on C7 equatorial; C16 on C15 equatorial | 1.03
5: C1-C2-C3-C4 129°; C6-C7-C8-O9 -67°; C7-C8-O9-H35 76°; C7-C8-C10-C11 55°; C7-C15-C16-C17 -61° | 1.26